# Bond dissociation enthalpies, calculated (gas phase, 298.15 K, machine-learned potential, ±0.5 kcal/mol)

## CCc1nccc(N)n1

bond: radicals formed | bond dissociation enthalpy (kcal/mol)
C-C: [CH3] (methyl radical) + [CH2]c1nccc(N)n1 | 80.7
C-C: [CH2]C (ethyl radical) + Nc1ccn[c]n1 | 100.9
C-N: CCc1n[c]ccn1 + [NH2] (amino radical) | 106.8
C-H: [CH2]Cc1nccc(N)n1 + [H] (hydrogen atom) | 102.1
C-H: C[CH]c1nccc(N)n1 + [H] (hydrogen atom) | 88.9
C-H: CCc1n[c]cc(N)n1 + [H] (hydrogen atom) | 106.8
C-H: CCc1nc[c]c(N)n1 + [H] (hydrogen atom) | 114.3
N-H: CCc1nccc([NH])n1 + [H] (hydrogen atom) | 99.9

## CCc1nccc(O)n1

C-C: [CH3] (methyl radical) + [CH2]c1nccc(O)n1 | 80.5
C-C: [CH2]C (ethyl radical) + Oc1ccn[c]n1 | 101.9
C-O: CCc1n[c]ccn1 + [OH] (hydroxyl radical) | 115.8
C-H: [CH2]Cc1nccc(O)n1 + [H] (hydrogen atom) | 102.3
C-H: C[CH]c1nccc(O)n1 + [H] (hydrogen atom) | 88.7
C-H: CCc1n[c]cc(O)n1 + [H] (hydrogen atom) | 107.6
C-H: CCc1nc[c]c(O)n1 + [H] (hydrogen atom) | 116.2
O-H: CCc1nccc([O])n1 + [H] (hydrogen atom) | 103.1

## CCc1ncccn1

C-C: [CH3] (methyl radical) + [CH2]c1ncccn1 | 80.3
C-C: [CH2]C (ethyl radical) + [c]1ncccn1 | 101.5
C-H: [CH2]Cc1ncccn1 + [H] (hydrogen atom) | 102.2
C-H: C[CH]c1ncccn1 + [H] (hydrogen atom) | 88.4
C-H: CCc1n[c]ccn1 + [H] (hydrogen atom) | 106.1
C-H: CCc1nc[c]cn1 + [H] (hydrogen atom) | 114.5